Conformers (calculated, isolated molecules, atoms numbered as in the SMILES, hydrogens last, ±0.4 kJ/mol)

**C[Si](C)(C)CSC[SiH3]**

| conformer | shape | energy above the lowest (kJ/mol) |
| --- | --- | --- |
| 1 | C1-Si2-C5-S6 60°; Si2-C5-S6-C7 179°; C5-S6-C7-Si8 -180° | 0.0 |
| 2 | C1-Si2-C5-S6 58°; Si2-C5-S6-C7 179°; C5-S6-C7-Si8 -79° | 0.8 |
| 3 | C1-Si2-C5-S6 -65°; Si2-C5-S6-C7 -90°; C5-S6-C7-Si8 174° | 4.4 |
| 4 | C1-Si2-C5-S6 57°; Si2-C5-S6-C7 -92°; C5-S6-C7-Si8 -81° | 5.8 |
| 5 | C1-Si2-C5-S6 -65°; Si2-C5-S6-C7 120°; C5-S6-C7-Si8 180° | 7.3 |

**O=S(=O)(N[C@H]1CCSc2cc[nH]c21)C1CC1**

| conformer | shape | energy above the lowest (kJ/mol) |
| --- | --- | --- |
| 1 | O1-S2-N4-C5 24°; S2-N4-C5-C6 147°; O1-S2-C14-C15 39°; hydrogen bond N12-H···O1 2.10 Å | 0.0 |
| 2 | O1-S2-N4-C5 151°; S2-N4-C5-C6 148°; O1-S2-C14-C15 -38°; hydrogen bond N12-H···O3 2.11 Å | 2.8 |
| 3 | O1-S2-N4-C5 12°; S2-N4-C5-C6 152°; O1-S2-C14-C15 -85°; hydrogen bond N12-H···O1 2.11 Å | 5.9 |
| 4 | O1-S2-N4-C5 84°; S2-N4-C5-C6 148°; O1-S2-C14-C15 -36°; hydrogen bond N12-H···O1 2.03 Å | 7.1 |
| 5 | O1-S2-N4-C5 178°; S2-N4-C5-C6 106°; O1-S2-C14-C15 -162° | 12.0 |